# Reaction energies, calculated (gas phase, 298.15 K, ±0.5 kcal/mol)

| reaction | type | reaction enthalpy (kcal/mol) | Gibbs energy of reaction (kcal/mol) |
| --- | --- | --- | --- |
| CC(Cl)=[N+]=[N-] + C → CC + [N-]=[N+]=CCl | exchange of groups with methane | 5.7 | 5.3 |
| CC(Cl)=[N+]=[N-] + ClCl → [N-]=[N+]=C(Cl)CCl + Cl | chlorination of a saturated carbon | -26.9 | -26.1 |
| CC(Cl)=[N+]=[N-] + O → CC(O)Cl + N#N | exchange of diazo nitrogen for water | -69.2 | -67.6 |
| CC(F)=[N+]=[N-] + O → CC(O)F + N#N | exchange of diazo nitrogen for water | -79.2 | -77.1 |
| CC(F)=[N+]=[N-] + ClCl → [N-]=[N+]=C(F)CCl + Cl | chlorination of a saturated carbon | -26.5 | -25.4 |
| CC(N)=[N+]=[N-] + C → CC + [N-]=[N+]=CN | exchange of groups with methane | 4.8 | 4.7 |
| CC(N)=[N+]=[N-] + O → CC(N)O + N#N | exchange of diazo nitrogen for water | -66.8 | -65.0 |
| CC(N)=[N+]=[N-] + ClCl → [N-]=[N+]=C(N)CCl + Cl | chlorination of a saturated carbon | -29.3 | -28.4 |
| CC(O)=[N+]=[N-] + ClCl → [N-]=[N+]=C(O)CCl + Cl | chlorination of a saturated carbon | -29.1 | -28.2 |
| CC(O)=[N+]=[N-] + C → CC + [N-]=[N+]=CO | exchange of groups with methane | 5.9 | 5.5 |
| CC(O)=[N+]=[N-] + O → CC(O)O + N#N | exchange of diazo nitrogen for water | -73.6 | -71.9 |
| CN(C)CC=[N+]=[N-] + ClCl → CN(CCl)CC=[N+]=[N-] + Cl | chlorination of a saturated carbon | -34.5 | -34.0 |
| CN(C)CC=[N+]=[N-] + O → CN(C)CCO + N#N | exchange of diazo nitrogen for water | -58.4 | -57.3 |
| CN(C)CC=[N+]=[N-] + ClCl → CN(C)C(Cl)C=[N+]=[N-] + Cl | chlorination of a saturated carbon | -33.4 | -33.1 |
| CN(C)CC=[N+]=[N-] + C → C=[N+]=[N-] + CCN(C)C | exchange of groups with methane | 3.9 | 2.6 |
| CN(C)CC=[N+]=[N-] + C → CC=[N+]=[N-] + CN(C)C | exchange of groups with methane | 4.8 | 2.9 |
| COC(=O)C(C)=[N+]=[N-] + O → CC(=[N+]=[N-])C(=O)O + CO | hydrolysis of the C(=O)-O bond | 5.4 | 4.3 |
| COC(=O)C(C)=[N+]=[N-] + C → CC + COC(=O)C=[N+]=[N-] | exchange of groups with methane | 4.7 | 4.7 |
| COC(=O)C(C)=[N+]=[N-] + ClCl → COC(=O)C(CCl)=[N+]=[N-] + Cl | chlorination of a saturated carbon | -27.3 | -26.3 |
| COC(=O)C(C)=[N+]=[N-] + ClCl → CC(=[N+]=[N-])C(=O)OCCl + Cl | chlorination of a saturated carbon | -27.8 | -27.1 |
| COC(=O)C(C)=[N+]=[N-] + C → CC(C)=[N+]=[N-] + COC=O | exchange of groups with methane | 15.4 | 13.6 |
| COC(=O)C(C)=[N+]=[N-] + O → COC(=O)C(C)O + N#N | exchange of diazo nitrogen for water | -53.6 | -52.1 |